**Computed conformers (isolated molecules, atoms numbered as in the SMILES, hydrogens last, ±0.4 kJ/mol)**

C1CC(NC[C@@H]2C[C@@H]3CCS[C@@H]3C2)C1:

conformer	shape	ΔE (kJ/mol)
1	C2-C3-N4-C5 66°; C3-N4-C5-C6 -179°; N4-C5-C6-C7 -180°	0.00
2	C2-C3-N4-C5 -72°; C3-N4-C5-C6 -178°; N4-C5-C6-C7 -178°	2.18
3	C2-C3-N4-C5 -176°; C3-N4-C5-C6 -179°; N4-C5-C6-C7 -61°	2.77
4	C2-C3-N4-C5 175°; C3-N4-C5-C6 66°; N4-C5-C6-C7 178°	3.36
5	C2-C3-N4-C5 75°; C3-N4-C5-C6 178°; N4-C5-C6-C7 -179°	3.37

C1CC(NC[C@@H]2C[C@@H]3CCS[C@H]3C2)C1:

conformer	shape	ΔE (kJ/mol)
1	C2-C3-N4-C5 -66°; C3-N4-C5-C6 179°; N4-C5-C6-C7 -174°	0.00
2	C2-C3-N4-C5 -68°; C3-N4-C5-C6 176°; N4-C5-C6-C7 -63°	0.18
3	C2-C3-N4-C5 172°; C3-N4-C5-C6 -177°; N4-C5-C6-C7 -59°	0.26
4	C2-C3-N4-C5 173°; C3-N4-C5-C6 -175°; N4-C5-C6-C7 -169°	0.77
5	C2-C3-N4-C5 172°; C3-N4-C5-C6 176°; N4-C5-C6-C7 65°	1.64

C1CC(NC[C@@H]2C[C@H]3CCS[C@@H]3C2)C1:

conformer	shape	ΔE (kJ/mol)
1	C2-C3-N4-C5 65°; C3-N4-C5-C6 -179°; N4-C5-C6-C7 -67°	0.00
2	C2-C3-N4-C5 66°; C3-N4-C5-C6 -176°; N4-C5-C6-C7 -179°	0.52
3	C2-C3-N4-C5 -65°; C3-N4-C5-C6 -79°; N4-C5-C6-C7 -66°	2.25
4	C2-C3-N4-C5 66°; C3-N4-C5-C6 -180°; N4-C5-C6-C7 58°	2.66
5	C2-C3-N4-C5 74°; C3-N4-C5-C6 -170°; N4-C5-C6-C7 55°	2.87

C1CC(NC[C@@H]2C[C@H]3CCS[C@H]3C2)C1:

conformer	shape	ΔE (kJ/mol)
1	C2-C3-N4-C5 -167°; C3-N4-C5-C6 -73°; N4-C5-C6-C7 -59°	0.00
2	C2-C3-N4-C5 -179°; C3-N4-C5-C6 176°; N4-C5-C6-C7 -63°	0.22
3	C2-C3-N4-C5 93°; C3-N4-C5-C6 -70°; N4-C5-C6-C7 -61°	0.58
4	C2-C3-N4-C5 -179°; C3-N4-C5-C6 179°; N4-C5-C6-C7 -179°	1.25
5	C2-C3-N4-C5 -180°; C3-N4-C5-C6 177°; N4-C5-C6-C7 -63°	2.53

C1C[C@@H](NC[C@@H]2C[C@H]3OCC[C@@H]23)CO1:

conformer	shape	ΔE (kJ/mol)
1	C2-C3-N4-C5 -174°; C3-N4-C5-C6 -172°; N4-C5-C6-C7 175°	0.00
2	C2-C3-N4-C5 -173°; C3-N4-C5-C6 81°; N4-C5-C6-C7 168°	2.83
3	C2-C3-N4-C5 -174°; C3-N4-C5-C6 175°; N4-C5-C6-C7 -71°	3.82
4	C2-C3-N4-C5 179°; C3-N4-C5-C6 178°; N4-C5-C6-C7 -68°	5.86
5	C2-C3-N4-C5 -172°; C3-N4-C5-C6 -178°; N4-C5-C6-C7 52°	6.81

C1C[C@@H](NC[C@@H]2CC[C@@H]3CCSCC[C@H]3C2)[C@H]2CC[C@@H]2N1:

conformer	shape	ΔE (kJ/mol)
1	C2-C3-N4-C5 -163°; C3-N4-C5-C6 -180°; N4-C5-C6-C7 173°; N4 on C3 axial; C18 on C17 equatorial; C19 on C20 equatorial; C5 on C6 axial; C10 on C9 equatorial; C14 on C15 equatorial	0.00
2	C2-C3-N4-C5 -154°; C3-N4-C5-C6 -171°; N4-C5-C6-C7 -166°; N4 on C3 axial; C18 on C17 equatorial; C19 on C20 equatorial; C5 on C6 axial; C10 on C9 equatorial; C14 on C15 equatorial	1.41
3	C2-C3-N4-C5 -158°; C3-N4-C5-C6 -171°; N4-C5-C6-C7 -61°; N4 on C3 axial; C18 on C17 equatorial; C19 on C20 equatorial; C5 on C6 axial; C10 on C9 equatorial; C14 on C15 equatorial	5.48
4	C2-C3-N4-C5 -79°; C3-N4-C5-C6 -98°; N4-C5-C6-C7 -175°; N4 on C3 axial; C18 on C17 equatorial; C19 on C20 equatorial; C5 on C6 axial; C10 on C9 equatorial; C14 on C15 equatorial	10.56
5	C2-C3-N4-C5 -79°; C3-N4-C5-C6 -79°; N4-C5-C6-C7 -57°; N4 on C3 axial; C18 on C17 equatorial; C19 on C20 equatorial; C5 on C6 axial; C10 on C9 equatorial; C14 on C15 equatorial	12.04